Molecules relaxed and distorted: computed positions (Å); atoms in the order of the SMILES, hydrogens last

C=C[C@H](O/C=C\C)C(C)=O:

Relaxed:
atom,x (Å),y (Å),z (Å)
C1,-1.030,2.567,-0.802
C2,-0.398,1.753,-1.643
C3,-0.150,0.297,-1.383
O4,-0.732,-0.072,-0.151
C5,-0.833,-1.424,0.034
C6,-0.871,-1.970,1.247
C7,-0.764,-1.206,2.528
C8,1.367,0.070,-1.395
C9,2.073,0.133,-0.071
O10,1.931,-0.111,-2.449
H11,-1.166,3.609,-1.048
H12,-1.429,2.203,0.133
H13,0.002,2.115,-2.582
H14,-0.567,-0.300,-2.201
H15,-0.912,-2.013,-0.873
H16,-1.006,-3.041,1.290
H17,-1.690,-1.268,3.098
H18,0.029,-1.613,3.157
H19,-0.552,-0.157,2.338
H20,1.760,1.022,0.475
H21,3.146,0.137,-0.235
H22,1.790,-0.730,0.532

3.154 eV higher:
atom,x (Å),y (Å),z (Å)
C1,-1.053,2.559,-0.795
C2,-0.330,1.843,-1.628
C3,-0.170,0.249,-1.437
O4,-0.723,-0.152,-0.143
C5,-0.885,-1.502,0.149
C6,-0.864,-2.094,1.285
C7,-0.802,-1.114,2.505
C8,1.307,0.071,-1.364
C9,2.092,0.127,-0.213
O10,1.895,-0.225,-2.482
H11,-1.209,3.541,-1.069
H12,-1.430,2.118,0.113
H13,-0.014,1.990,-2.499
H14,-0.605,-0.216,-2.270
H15,-0.783,-1.989,-0.905
H16,-0.945,-3.068,1.392
H17,-1.645,-1.128,3.138
H18,0.027,-1.541,3.043
H19,-0.602,-0.131,2.375
H20,1.687,0.972,0.462
H21,3.148,0.176,-0.076
H22,1.926,-0.866,0.448

NC[C@H](O)/C=C/C(=O)C1CCC1:

0.438 eV higher:
atom,x (Å),y (Å),z (Å)
N1,2.385,1.322,2.382
C2,3.293,1.347,1.273
C3,2.518,1.583,0.031
O4,1.669,2.704,0.177
C5,1.730,0.333,-0.359
C6,0.412,0.268,-0.527
C7,-0.282,-0.959,-0.925
O8,0.299,-2.031,-0.918
C9,-1.726,-0.839,-1.216
C10,-2.595,-2.111,-1.457
C11,-3.691,-1.566,-0.593
C12,-2.648,-0.553,-0.008
H13,1.862,0.380,2.422
H14,2.810,1.423,3.294
H15,3.945,2.186,1.427
H16,3.916,0.433,1.185
H17,3.204,1.803,-0.810
H18,1.369,2.700,1.054
H19,2.337,-0.565,-0.507
H20,-0.180,1.218,-0.400
H21,-1.903,-0.114,-1.963
H22,-2.780,-2.348,-2.505
H23,-2.067,-2.980,-1.000
H24,-4.394,-1.003,-1.233
H25,-4.204,-2.243,0.093
H26,-2.931,0.464,0.204
H27,-2.237,-0.969,0.960

Relaxed:
atom,x (Å),y (Å),z (Å)
N1,2.343,1.285,2.392
C2,3.293,1.349,1.283
C3,2.500,1.587,-0.005
O4,1.679,2.720,0.148
C5,1.732,0.354,-0.376
C6,0.408,0.301,-0.531
C7,-0.275,-0.967,-0.900
O8,0.306,-2.035,-0.927
C9,-1.741,-0.845,-1.198
C10,-2.557,-2.117,-1.472
C11,-3.690,-1.531,-0.600
C12,-2.663,-0.562,0.025
H13,1.865,0.395,2.406
H14,2.811,1.394,3.279
H15,3.943,2.206,1.444
H16,3.917,0.457,1.175
H17,3.209,1.805,-0.809
H18,1.386,2.685,1.070
H19,2.302,-0.559,-0.522
H20,-0.191,1.197,-0.422
H21,-1.893,-0.080,-1.962
H22,-2.782,-2.359,-2.507
H23,-2.076,-2.972,-1.000
H24,-4.419,-0.993,-1.204
H25,-4.213,-2.207,0.072
H26,-2.966,0.466,0.203
H27,-2.229,-0.974,0.936

O=Cc1ncccn1:

1.507 eV higher:
atom,x (Å),y (Å),z (Å)
O1,2.472,0.302,2.065
C2,2.146,-0.209,1.026
C3,0.786,-0.058,0.405
N4,-0.123,0.679,1.043
C5,-1.158,0.655,0.344
C6,-1.583,0.149,-0.765
C7,-0.558,-0.589,-1.336
N8,0.638,-0.701,-0.755
H9,2.825,-0.841,0.433
H10,-2.058,1.366,0.953
H11,-2.549,0.233,-1.238
H12,-0.690,-1.105,-2.278

Relaxed:
atom,x (Å),y (Å),z (Å)
O1,2.472,0.302,2.065
C2,2.146,-0.209,1.026
C3,0.786,-0.058,0.405
N4,-0.123,0.679,1.043
C5,-1.308,0.773,0.445
C6,-1.583,0.149,-0.765
C7,-0.558,-0.589,-1.336
N8,0.638,-0.701,-0.755
H9,2.825,-0.841,0.433
H10,-2.058,1.366,0.953
H11,-2.549,0.233,-1.238
H12,-0.690,-1.105,-2.278